## Bonds broken and formed, calculated (gas phase, 298.15 K, bond dissociation enthalpies in kJ/mol, ±2 kJ/mol)

CC(CCS)OS(C)(=O)=O + CCl (chloromethane) → C (methane) + CS(=O)(=O)OC(CCl)CCS
Broken: H-C in CC(CCS)OS(C)(=O)=O 431.9, C-Cl in CCl (chloromethane) 349.7
Formed: H-C in C (methane) 438.0, C-Cl in CS(=O)(=O)OC(CCl)CCS 354.8
ΔH = 781.6 - 792.8 = -11.2 kJ/mol